## Conformers of FCC[P@H]Oc1ccccc1 (computed, isolated molecules, atoms numbered as in the SMILES, hydrogens last, ±0.004 eV)

conformer	shape	relative energy (eV)
1	F1-C2-C3-P4 -179°; C2-C3-P4-O5 52°; C3-P4-O5-C6 170°; P4-O5-C6-C7 27°	0.000
2	F1-C2-C3-P4 -177°; C2-C3-P4-O5 50°; C3-P4-O5-C6 102°; P4-O5-C6-C7 156°	0.009
3	F1-C2-C3-P4 65°; C2-C3-P4-O5 46°; C3-P4-O5-C6 96°; P4-O5-C6-C7 165°	0.020
4	F1-C2-C3-P4 -179°; C2-C3-P4-O5 -78°; C3-P4-O5-C6 166°; P4-O5-C6-C7 28°	0.030
5	F1-C2-C3-P4 -177°; C2-C3-P4-O5 -78°; C3-P4-O5-C6 104°; P4-O5-C6-C7 20°	0.050